Reaction enthalpies from bond strengths (calculated, isolated molecules, 298.15 K, bond dissociation enthalpies in kJ/mol, machine-learned potential, ±2 kJ/mol)

CCNC(=O)CS(C)(=O)=O + hydrogen bromide, Br -> CCNBr + CS(=O)(=O)CC=O
Broken: N-C in CCNC(=O)CS(C)(=O)=O 427.1, Br-H in hydrogen bromide, Br 364.7
Formed: N-Br in CCNBr 208.3, C-H in CS(=O)(=O)CC=O 380.8
ΔH = 791.8 - 589.1 = 202.7 kJ/mol